## Calculated bond dissociation enthalpies (isolated molecules, 298.15 K, some bonds left out, ±2 kJ/mol)

### COc1ccc(CC(Br)C#N)cc1

| bond | radicals formed | bond dissociation enthalpy (kJ/mol) |
| --- | --- | --- |
| C-Br | COc1ccc(C[CH]C#N)cc1 + bromine atom ([Br]) | 248.9 |
| C-O | methyl radical ([CH3]) + N#CC(Br)Cc1ccc([O])cc1 | 276.4 |
| C-C | [CH2]c1ccc(OC)cc1 + N#C[CH]Br | 295.9 |
| C-H | COc1ccc([CH]C(Br)C#N)cc1 + hydrogen atom ([H]) | 364.9 |
| C-H | COc1ccc(C[C](Br)C#N)cc1 + hydrogen atom ([H]) | 378.3 |
| C-H | [CH2]Oc1ccc(CC(Br)C#N)cc1 + hydrogen atom ([H]) | 409.6 |
| C-O | methoxy radical (C[O]) + N#CC(Br)Cc1cc[c]cc1 | 428.6 |
| C-C | COc1cc[c]cc1 + [CH2]C(Br)C#N | 434.1 |
| C-H | COc1[c]cc(CC(Br)C#N)cc1 + hydrogen atom ([H]) | 472.3 |
| C-H | COc1c[c]c(CC(Br)C#N)cc1 + hydrogen atom ([H]) | 473.4 |
| C-C | COc1ccc(C[CH]Br)cc1 + [C]#N | 481.1 |

### COc1ccc(CC(Br)CCO)cc1

| bond | radicals formed | bond dissociation enthalpy (kJ/mol) |
| --- | --- | --- |
| C-O | methyl radical ([CH3]) + [O]c1ccc(CC(Br)CCO)cc1 | 268.4 |
| C-Br | COc1ccc(C[CH]CCO)cc1 + bromine atom ([Br]) | 303.2 |
| C-C | [CH2]c1ccc(OC)cc1 + OCC[CH]Br | 325.0 |
| C-C | [CH2]C(Br)Cc1ccc(OC)cc1 + [CH2]O | 357.3 |
| C-H | COc1ccc([CH]C(Br)CCO)cc1 + hydrogen atom ([H]) | 362.8 |
| C-C | COc1ccc(C[CH]Br)cc1 + [CH2]CO | 378.6 |
| C-O | [CH2]CC(Br)Cc1ccc(OC)cc1 + hydroxyl radical ([OH]) | 395.4 |
| C-H | COc1ccc(CC(Br)C[CH]O)cc1 + hydrogen atom ([H]) | 398.2 |
| C-H | COc1ccc(CC(Br)[CH]CO)cc1 + hydrogen atom ([H]) | 406.3 |
| C-H | [CH2]Oc1ccc(CC(Br)CCO)cc1 + hydrogen atom ([H]) | 408.1 |
| C-H | COc1ccc(C[C](Br)CCO)cc1 + hydrogen atom ([H]) | 409.0 |
| C-C | COc1cc[c]cc1 + [CH2]C(Br)CCO | 426.0 |
| C-O | methoxy radical (C[O]) + OCCC(Br)Cc1cc[c]cc1 | 426.1 |
| O-H | COc1ccc(CC(Br)CC[O])cc1 + hydrogen atom ([H]) | 439.0 |
| C-H | COc1c[c]c(CC(Br)CCO)cc1 + hydrogen atom ([H]) | 470.1 |
| C-H | COc1[c]cc(CC(Br)CCO)cc1 + hydrogen atom ([H]) | 479.6 |

### COc1ccc(CCBr)cc1

| bond | radicals formed | bond dissociation enthalpy (kJ/mol) |
| --- | --- | --- |
| C-O | methyl radical ([CH3]) + [O]c1ccc(CCBr)cc1 | 270.9 |
| C-Br | [CH2]Cc1ccc(OC)cc1 + bromine atom ([Br]) | 301.4 |
| C-C | [CH2]c1ccc(OC)cc1 + [CH2]Br | 325.2 |
| C-H | COc1ccc([CH]CBr)cc1 + hydrogen atom ([H]) | 360.7 |
| C-H | [CH2]Oc1ccc(CCBr)cc1 + hydrogen atom ([H]) | 408.6 |
| C-H | COc1ccc(C[CH]Br)cc1 + hydrogen atom ([H]) | 415.2 |
| C-C | COc1cc[c]cc1 + [CH2]CBr | 425.8 |
| C-O | methoxy radical (C[O]) + BrCCc1cc[c]cc1 | 426.5 |
| C-H | COc1c[c]c(CCBr)cc1 + hydrogen atom ([H]) | 470.5 |
| C-H | COc1[c]cc(CCBr)cc1 + hydrogen atom ([H]) | 471.3 |

### CP(C)C(Br)CF

| bond | radicals formed | bond dissociation enthalpy (kJ/mol) |
| --- | --- | --- |
| C-Br | CP(C)[CH]CF + bromine atom ([Br]) | 276.2 |
| C-P | C[P]C + FC[CH]Br | 302.8 |
| C-P | methyl radical ([CH3]) + C[P]C(Br)CF | 312.9 |
| C-C | CP(C)[CH]Br + [CH2]F | 359.8 |
| C-H | CP(C)[C](Br)CF + hydrogen atom ([H]) | 395.8 |
| C-H | CP(C)C(Br)[CH]F + hydrogen atom ([H]) | 403.4 |
| C-H | [CH2]P(C)C(Br)CF + hydrogen atom ([H]) | 413.3 |
| C-F | [CH2]C(Br)P(C)C + fluorine atom ([F]) | 456.5 |

### CP(C)C(Br)CO

| bond | radicals formed | bond dissociation enthalpy (kJ/mol) |
| --- | --- | --- |
| C-Br | CP(C)[CH]CO + bromine atom ([Br]) | 286.3 |
| C-P | C[P]C + OC[CH]Br | 308.7 |
| C-P | methyl radical ([CH3]) + C[P]C(Br)CO | 313.2 |
| C-C | CP(C)[CH]Br + [CH2]O | 349.5 |
| C-O | [CH2]C(Br)P(C)C + hydroxyl radical ([OH]) | 390.0 |
| C-H | CP(C)[C](Br)CO + hydrogen atom ([H]) | 401.1 |
| C-H | [CH2]P(C)C(Br)CO + hydrogen atom ([H]) | 412.2 |
| O-H | CP(C)C(Br)C[O] + hydrogen atom ([H]) | 449.6 |

### CP(C)C(Br)CS(C)=O

| bond | radicals formed | bond dissociation enthalpy (kJ/mol) |
| --- | --- | --- |
| C-S | [CH2]C(Br)P(C)C + C[S]=O | 216.5 |
| C-S | CP(C)C(Br)C[S]=O + methyl radical ([CH3]) | 228.0 |
| C-Br | CP(C)[CH]CS(C)=O + bromine atom ([Br]) | 270.4 |
| C-P | C[P]C + CS(=O)C[CH]Br | 297.6 |
| C-P | methyl radical ([CH3]) + C[P]C(Br)CS(C)=O | 313.5 |
| C-C | CP(C)[CH]Br + [CH2]S(C)=O | 356.1 |
| C-H | CP(C)[C](Br)CS(C)=O + hydrogen atom ([H]) | 384.4 |
| C-H | CP(C)C(Br)[CH]S(C)=O + hydrogen atom ([H]) | 400.6 |
| C-H | [CH2]P(C)C(Br)CS(C)=O + hydrogen atom ([H]) | 412.4 |
| C-H | [CH2]S(=O)CC(Br)P(C)C + hydrogen atom ([H]) | 424.3 |

### CP(C)CCBr

| bond | radicals formed | bond dissociation enthalpy (kJ/mol) |
| --- | --- | --- |
| C-Br | [CH2]CP(C)C + bromine atom ([Br]) | 291.3 |
| C-P | C[P]C + [CH2]CBr | 295.3 |
| C-P | methyl radical ([CH3]) + C[P]CCBr | 311.2 |
| C-C | [CH2]P(C)C + [CH2]Br | 353.4 |
| C-H | CP(C)[CH]CBr + hydrogen atom ([H]) | 389.4 |
| C-H | CP(C)C[CH]Br + hydrogen atom ([H]) | 407.0 |
| C-H | [CH2]P(C)CCBr + hydrogen atom ([H]) | 408.7 |

### CS(=O)(=O)CC(Br)C(F)F

| bond | radicals formed | bond dissociation enthalpy (kJ/mol) |
| --- | --- | --- |
| C-Br | CS(=O)(=O)C[CH]C(F)F + bromine atom ([Br]) | 280.6 |
| C-S | C[S](=O)=O + [CH2]C(Br)C(F)F | 285.9 |
| C-S | methyl radical ([CH3]) + O=[S](=O)CC(Br)C(F)F | 302.0 |
| C-C | CS(=O)(=O)C[CH]Br + F[CH]F | 373.8 |
| C-C | [CH2]S(C)(=O)=O + FC(F)[CH]Br | 381.3 |
| C-H | CS(=O)(=O)C[C](Br)C(F)F + hydrogen atom ([H]) | 405.1 |
| C-H | CS(=O)(=O)[CH]C(Br)C(F)F + hydrogen atom ([H]) | 414.8 |
| C-H | CS(=O)(=O)CC(Br)[C](F)F + hydrogen atom ([H]) | 418.4 |
| C-H | [CH2]S(=O)(=O)CC(Br)C(F)F + hydrogen atom ([H]) | 436.2 |
| C-F | CS(=O)(=O)CC(Br)[CH]F + fluorine atom ([F]) | 493.0 |